Reaction enthalpies from bond strengths (computed, gas phase, 298.15 K, bond dissociation enthalpies in kcal/mol, ±0.5 kcal/mol):

O=[N+]([O-])c1ncn[nH]1 + N (ammonia) → Nc1n[nH]c([N+](=O)[O-])n1 + [H][H] (hydrogen): ΔH 7.2 kcal/mol
  broken: C-H in O=[N+]([O-])c1ncn[nH]1 120.2, N-H in N (ammonia) 107.2
  formed: C-N in Nc1n[nH]c([N+](=O)[O-])n1 116.1, H-H in [H][H] (hydrogen) 104.1

O=[N+]([O-])c1ncsn1 + O (water) → Oc1ncsn1 + O=[NH+][O-]: ΔH -4.8 kcal/mol
  broken: C-N in O=[N+]([O-])c1ncsn1 64.6, O-H in O (water) 118.6
  formed: C-O in Oc1ncsn1 117.6, N-H in O=[NH+][O-] 70.4